# Reaction enthalpies from bond strengths (computed, gas phase, 298.15 K, bond dissociation enthalpies in kcal/mol, ±0.5 kcal/mol)

N#Cc1ccc(CC(F)F)cc1 + O -> N#CO + FC(F)Cc1ccccc1; broken C-C in N#Cc1ccc(CC(F)F)cc1 133.6, O-H in O 118.6; formed C-O in N#CO 117.6, C-H in FC(F)Cc1ccccc1 113.0; ΔH 252.2 - 230.6 = 21.6 kcal/mol

N#CC1CN1C1CCC1 + C -> CC1CN1C1CCC1 + C#N; broken C-C in N#CC1CN1C1CCC1 124.4, C-H in C 104.7; formed C-C in CC1CN1C1CCC1 96.6, C-H in C#N 126.3; ΔH 229.1 - 222.9 = 6.2 kcal/mol

CC1CC(Br)CC1F + [H][H] -> CC1CCC(Br)C1 + F; broken C-F in CC1CC(Br)CC1F 112.4, H-H in [H][H] 104.1; formed C-H in CC1CCC(Br)C1 96.8, F-H in F 136.3; ΔH 216.5 - 233.1 = -16.6 kcal/mol

NCC(Cl)CF + C -> CCl + NCCCF; broken Cl-C in NCC(Cl)CF 85.9, C-H in C 104.7; formed Cl-C in CCl 83.6, C-H in NCCCF 100.3; ΔH 190.6 - 183.9 = 6.7 kcal/mol

Nc1ccc(C2=CCC2)cc1 + ClCl -> Nc1ccc(C2=CC(Cl)C2)cc1 + Cl; broken C-H in Nc1ccc(C2=CCC2)cc1 86.1, Cl-Cl in ClCl 57.8; formed C-Cl in Nc1ccc(C2=CC(Cl)C2)cc1 72.6, H-Cl in Cl 103.0; ΔH 143.9 - 175.6 = -31.7 kcal/mol